## Computed bond dissociation enthalpy by substituent (isolated molecules, 298.15 K, ±1.9 kJ/mol)

substituent: molecule, product, bond dissociation enthalpy (kJ/mol)
- 4-pyridyl: N#CCC(CN)c1ccncc1, N#CCC([CH]N)c1ccncc1 + [H], 385.7
- dimethylphosphino: CP(C)C(CN)CC#N, CP(C)C([CH]N)CC#N + [H], 379.0
- ethynyl: C#CC(CN)CC#N, C#CC([CH]N)CC#N + [H], 385.3
- amino: N#CCC(N)CN, N#CCC(N)[CH]N + [H], 381.0
- 4-nitrophenyl: N#CCC(CN)c1ccc([N+](=O)[O-])cc1, N#CCC([CH]N)c1ccc([N+](=O)[O-])cc1 + [H], 384.5
- hydroxy: N#CCC(O)CN, N#CCC(O)[CH]N + [H], 394.9
- H: N#CCCCN, N#CCC[CH]N + [H], 387.0

- H: 3-chloropyridine (Clc1cccnc1), Clc1[c]ccnc1 + [H], 476.5
- bromo: Clc1cccnc1Br, Clc1[c]ccnc1Br + [H], 476.8
- ethynyl: C#Cc1ncccc1Cl, C#Cc1ncc[c]c1Cl + [H], 477.3
- mercapto: Sc1ncccc1Cl, Sc1ncc[c]c1Cl + [H], 476.8
- formyl: O=Cc1ncccc1Cl, O=Cc1ncc[c]c1Cl + [H], 478.0
- phosphonooxy: O=P(O)(O)Oc1ncccc1Cl, O=P(O)(O)Oc1ncc[c]c1Cl + [H], 480.0
- hydroxymethyl: OCc1ncccc1Cl, OCc1ncc[c]c1Cl + [H], 477.8
- carboxy: O=C(O)c1ncccc1Cl, O=C(O)c1ncc[c]c1Cl + [H], 479.2

- cyclopropyl: c1cc(C2CC2)[nH]n1, [c]1cn[nH]c1C1CC1 + [H], 503.2
- formyl: O=Cc1ccn[nH]1, O=Cc1[c]cn[nH]1 + [H], 505.8
- H: c1cn[nH]c1, [c]1cn[nH]c1 + [H], 505.0
- acetyl: CC(=O)c1ccn[nH]1, CC(=O)c1[c]cn[nH]1 + [H], 504.1
- ethynyl: C#Cc1ccn[nH]1, C#Cc1[c]cn[nH]1 + [H], 507.5
- vinyl: C=Cc1ccn[nH]1, C=Cc1[c]cn[nH]1 + [H], 504.5
- tert-butyl: CC(C)(C)c1ccn[nH]1, CC(C)(C)c1[c]cn[nH]1 + [H], 502.3
- hydroxy: Oc1ccn[nH]1, Oc1[c]cn[nH]1 + [H], 505.9